# Calculated bond lengths and angles (gas phase, atoms numbered as in the SMILES, hydrogens last)

## COC/C=N\CCC(=O)O

bond	length (Å)
C1-O2	1.408
O2-C3	1.408
C3-C4	1.505
C4=N5	1.269
N5-C6	1.455
C6-C7	1.518
C7-C8	1.503
C8=O9	1.205
C8-O10	1.346

angle	value (degrees)
C1-O2-C3	111.4
O2-C3-C4	106.9
C3-C4-N5	128.2
C4-N5-C6	118.9
N5-C6-C7	108.8
C6-C7-C8	111.7
C7-C8-O9	125.6
C7-C8-O10	112.0
O9-C8-O10	122.4

## C[C@H]1c2nc[nH]c2CC[C@@H]1B(O)O

bond	length (Å)
C1-C2	1.526
C2-C3	1.495
C3:N4	1.381
N4:C5	1.310
C5:N6	1.363
N6:C7	1.376
C7-C8	1.486
C8-C9	1.532
C9-C10	1.544
C10-B11	1.581
B11-O12	1.368
B11-O13	1.363
C10-C2	1.539
C7:C3	1.364

angle	value (degrees)
C1-C2-C3	111.1
C1-C2-C10	111.8
C3-C2-C10	109.1
C2-C3-N4	125.1
C2-C3-C7	124.1
N4-C3-C7	110.8
C3-N4-C5	104.9
N4-C5-N6	112.0
C5-N6-C7	107.0
N6-C7-C8	128.1
N6-C7-C3	105.3
C8-C7-C3	126.7
C7-C8-C9	107.6
C8-C9-C10	112.3

## C#CCC[C@H](C)OC(=O)Cc1ccc(N)cc1

bond	length (Å)
C1#C2	1.206
C2-C3	1.462
C3-C4	1.532
C4-C5	1.515
C5-C6	1.512
C5-O7	1.445
O7-C8	1.343
C8=O9	1.204
C8-C10	1.511
C10-C11	1.508
C11:C12	1.391
C12:C13	1.390
C13:C14	1.395
C14-N15	1.398
C14:C16	1.397
C16:C17	1.386
C17:C11	1.395

angle	value (degrees)
C1-C2-C3	178.3
C2-C3-C4	112.5
C3-C4-C5	113.0
C4-C5-C6	113.3
C4-C5-O7	105.6
C6-C5-O7	109.6
C5-O7-C8	116.9
O7-C8-O9	124.3
O7-C8-C10	110.4
O9-C8-C10	125.3
C8-C10-C11	110.2
C10-C11-C12	121.6
C10-C11-C17	120.2
C12-C11-C17	118.1

## CS(=O)(=O)c1cccc(NCC(N)=O)c1

bond	length (Å)
C1-S2	1.768
S2=O3	1.434
S2=O4	1.433
S2-C5	1.766
C5:C6	1.392
C6:C7	1.387
C7:C8	1.392
C8:C9	1.398
C9-N10	1.395
N10-C11	1.447
C11-C12	1.526
C12-N13	1.350
C12=O14	1.216
C9:C15	1.399
C15:C5	1.385

angle	value (degrees)
C1-S2-O3	107.6
C1-S2-O4	107.7
C1-S2-C5	103.2
O3-S2-O4	120.7
O3-S2-C5	108.0
O4-S2-C5	108.2
S2-C5-C6	119.4
S2-C5-C15	118.4
C6-C5-C15	122.1
C5-C6-C7	117.9
C6-C7-C8	121.1
C7-C8-C9	120.4
C8-C9-N10	121.9
C8-C9-C15	118.9

## CSc1cc2ccc(-c3ccccc3)cc2o1

bond	length (Å)
C1-S2	1.809
S2-C3	1.733
C3:C4	1.357
C4:C5	1.438
C5:C6	1.398
C6:C7	1.385
C7:C8	1.410
C8-C9	1.479
C9:C10	1.398
C10:C11	1.389
C11:C12	1.391
C12:C13	1.391
C13:C14	1.390
C8:C15	1.395
C15:C16	1.383
C16:O17	1.364
O17:C3	1.379
C16:C5	1.397
C14:C9	1.398

angle	value (degrees)
C1-S2-C3	99.4
S2-C3-C4	130.6
S2-C3-O17	117.6
C4-C3-O17	111.8
C3-C4-C5	106.2
C4-C5-C6	136.0
C4-C5-C16	105.4
C6-C5-C16	118.6
C5-C6-C7	118.5
C6-C7-C8	122.1
C7-C8-C9	120.4
C7-C8-C15	119.8
C9-C8-C15	119.8
C8-C9-C10	120.7